A distorted molecule, calculated positions (Å), relaxed positions (Å), forces (eV/Å, ±0.009) and work on the way back, half of force times distance (eV). Atoms in the order of the SMILES, hydrogens last

## CS(=O)(=O)[C@H]1C[C@H]1F

15
positions, relaxed positions, forces, work
C -1.768 -0.939 0.451 -1.797 -0.894 0.465 -2.024 3.626 0.515 0.115
S -1.035 0.198 -0.651 -1.026 0.201 -0.682 -0.561 0.507 -2.505 0.037
O -1.392 -0.224 -2.027 -1.416 -0.189 -2.003 0.159 1.016 2.435 0.045
O -1.196 1.557 -0.172 -1.244 1.542 -0.230 -0.342 -1.121 -0.462 0.030
C 0.613 -0.205 -0.528 0.691 -0.175 -0.532 4.396 -1.137 -0.360 0.155
C 1.715 0.907 -0.326 1.631 1.005 -0.357 -4.086 5.103 -0.938 0.436
C 1.460 0.058 0.730 1.431 0.050 0.752 0.131 -3.745 3.732 0.054
F 0.739 0.471 1.895 0.731 0.462 1.845 1.182 -0.242 -1.674 0.038
H -1.531 -0.657 1.446 -1.461 -0.641 1.466 0.635 0.017 0.825 0.031
H -1.509 -1.866 0.174 -1.545 -1.918 0.201 0.870 -3.369 -0.847 0.060
H -2.838 -0.748 0.355 -2.866 -0.730 0.360 -0.017 -0.311 -0.226 -0.003
H 0.997 -1.046 -1.198 0.979 -1.009 -1.153 -1.050 1.080 1.157 0.055
H 2.592 1.006 -0.878 2.563 0.999 -0.899 1.226 -0.380 -0.765 -0.008
H 1.131 1.945 -0.192 1.129 1.955 -0.251 1.444 -2.253 -0.380 -0.001
H 2.296 -0.696 1.038 2.202 -0.656 1.018 -1.964 1.209 -0.504 0.122

Sum of the work: 1.165 eV. Energy above the relaxed shape: 1.182 eV